## Enthalpies of isomers (calculated, isolated molecules, 298.15 K)

### C10H11BrN2O2 (±0.7 kcal/mol)

isomer	relative enthalpy (kcal/mol)
C=CN(C(=O)c1nc(C)c(Br)o1)C1CC1	68.2
CC(=O)Nc1cccc(NC(=O)CBr)c1	0.9
CC(=O)NCC(=O)Nc1cccc(Br)c1	0.7
CC(=O)NCNC(=O)c1cccc(Br)c1	0.0

### C12H15FO2 (±0.7 kcal/mol)

isomer	relative enthalpy (kcal/mol)
C=CC(Cc1ccc(F)cc1)(OC)OC	44.9
CC(C)(C)COC(=O)c1cccc(F)c1	0.0

### C6H10OS (±0.18 kcal/mol)

isomer	relative enthalpy (kcal/mol)
C=C(C)[C@@H]1O[C@@H]1SC	1.6
C=C(C)[C@@H]1O[C@H]1SC	0.0

### C5H9ClS (±0.3 kcal/mol)

isomer	relative enthalpy (kcal/mol)
CS[C@@H]1C[C@H]1CCl	23.2
C=CCCSCCl	21.1
C=C(C)CSCCl	15.6
C=C(C)C[C@@H](S)Cl	15.1
C=C(C)[C@@H](Cl)CS	12.6
S[C@@H]1CCC[C@H]1Cl	0.0

### C5H9BrO3S (±0.5 kcal/mol)

isomer	relative enthalpy (kcal/mol)
CS(=O)(=O)[C@@H]1C[C@@H](Br)CO1	1.9
CS(=O)(=O)C[C@@H](Br)CC=O	0.1
CS(=O)(=O)[C@@H]1CO[C@@H](Br)C1	0.0

### C8H13N4O4P (±0.7 kcal/mol)

isomer	relative enthalpy (kcal/mol)
CP(C)ONc1ccnc(NCO)c1[N+](=O)[O-]	88.6
C[P@@](CC(=O)O)[C@H](CCC(=O)O)c1nnn[nH]1	0.0

### C8H10FN3O3S2 (±0.3 kcal/mol)

isomer	relative enthalpy (kcal/mol)
N#C[C@@]12C[C@]3(S(N)(=O)=O)[C@@H](F)C[C@]13N[C@@H](O)S2	31.2
N#C[C@@]12C[C@@]3(S(N)(=O)=O)[C@H](F)C[C@@]13N[C@@H](O)S2	3.9
N#C[C@@]12C[C@@]3(S(N)(=O)=O)[C@@H](F)C[C@@]13N[C@H](O)S2	0.0

### C12H14O2 (±0.2 kcal/mol)

isomer	relative enthalpy (kcal/mol)
Cc1ccc(C[C@@H](C=O)[C@@H]2CO2)cc1	0.6
Cc1ccc(C[C@@H](C=O)[C@H]2CO2)cc1	0.0